Effects of one substituent (calculated, isolated molecules, 298.15 K, ±0.5 kcal/mol):

Bond dissociation enthalpy:

substituent	molecule	product	bond dissociation enthalpy (kcal/mol)
methoxy	CCCNC(=O)NCOC	CCCNC(=O)N[CH]OC + [H]	95.2
nitro	CCCNC(=O)NC[N+](=O)[O-]	CCCNC(=O)N[CH][N+](=O)[O-] + [H]	87.1
mercapto	CCCNC(=O)NCS	CCCNC(=O)N[CH]S + [H]	93.6
methylsulfonyl	CCCNC(=O)NCS(C)(=O)=O	CCCNC(=O)N[CH]S(C)(=O)=O + [H]	93.0
dimethylamino	CCCNC(=O)NCN(C)C	CCCNC(=O)N[CH]N(C)C + [H]	92.6
chloro	CCCNC(=O)NCCl	CCCNC(=O)N[CH]Cl + [H]	95.9
cyano	CCCNC(=O)NCC#N	CCCNC(=O)N[CH]C#N + [H]	85.8
phenyl	CCCNC(=O)NCc1ccccc1	CCCNC(=O)N[CH]c1ccccc1 + [H]	83.8
H	CCCNC(=O)NC	[CH2]NC(=O)NCCC + [H]	93.6
isopropyl	CCCNC(=O)NCC(C)C	CCCNC(=O)N[CH]C(C)C + [H]	94.7
amino	CCCNC(=O)NCN	CCCNC(=O)N[CH]N + [H]	92.8
methoxycarbonyl	CCCNC(=O)NCC(=O)OC	CCCNC(=O)N[CH]C(=O)OC + [H]	82.9
benzyl	CCCNC(=O)NCCc1ccccc1	CCCNC(=O)N[CH]Cc1ccccc1 + [H]	94.4
acetyl	CCCNC(=O)NCC(C)=O	CCCNC(=O)N[CH]C(C)=O + [H]	79.0
methylthio	CCCNC(=O)NCSC	CCCNC(=O)N[CH]SC + [H]	91.2
carboxy	CCCNC(=O)NCC(=O)O	CCCNC(=O)N[CH]C(=O)O + [H]	84.9
vinyl	C=CCNC(=O)NCCC	C=C[CH]NC(=O)NCCC + [H]	79.0
hydroxy	CCCNC(=O)NCO	CCCNC(=O)N[CH]O + [H]	97.3
trifluoromethyl	CCCNC(=O)NCC(F)(F)F	CCCNC(=O)N[CH]C(F)(F)F + [H]	94.4
methyl	CCCNC(=O)NCC	C[CH]NC(=O)NCCC + [H]	93.6

substituent	molecule	product	bond dissociation enthalpy (kcal/mol)
aminomethyl	CS(=O)(=O)c1cccc(OCCN)c1	CS(=O)(=O)c1cccc([O])c1 + [CH2]CN	71.2
formyl	CS(=O)(=O)c1cccc(OCC=O)c1	CS(=O)(=O)c1cccc([O])c1 + [CH2]C=O	59.7
hydroxy	CS(=O)(=O)c1cccc(OCO)c1	CS(=O)(=O)c1cccc([O])c1 + [CH2]O	72.4
acetyl	CC(=O)COc1cccc(S(C)(=O)=O)c1	[CH2]C(C)=O + CS(=O)(=O)c1cccc([O])c1	61.8
tert-butyl	CC(C)(C)COc1cccc(S(C)(=O)=O)c1	[CH2]C(C)(C)C + CS(=O)(=O)c1cccc([O])c1	71.8
methylsulfonyl	CS(=O)(=O)COc1cccc(S(C)(=O)=O)c1	[CH2]S(C)(=O)=O + CS(=O)(=O)c1cccc([O])c1	68.5
phenyl	CS(=O)(=O)c1cccc(OCc2ccccc2)c1	CS(=O)(=O)c1cccc([O])c1 + [CH2]c1ccccc1	58.1
amino	CS(=O)(=O)c1cccc(OCN)c1	CS(=O)(=O)c1cccc([O])c1 + [CH2]N	68.0
mercapto	CS(=O)(=O)c1cccc(OCS)c1	CS(=O)(=O)c1cccc([O])c1 + [CH2]S	63.1
dimethylamino	CN(C)COc1cccc(S(C)(=O)=O)c1	[CH2]N(C)C + CS(=O)(=O)c1cccc([O])c1	66.0
hydroxymethyl	CS(=O)(=O)c1cccc(OCCO)c1	CS(=O)(=O)c1cccc([O])c1 + [CH2]CO	71.1
acetoxy	CC(=O)OCOc1cccc(S(C)(=O)=O)c1	[CH2]OC(C)=O + CS(=O)(=O)c1cccc([O])c1	71.7
ethynyl	C#CCOc1cccc(S(C)(=O)=O)c1	C#C[CH2] + CS(=O)(=O)c1cccc([O])c1	55.5
H	COc1cccc(S(C)(=O)=O)c1	[CH3] + CS(=O)(=O)c1cccc([O])c1	68.0
chloro	CS(=O)(=O)c1cccc(OCCl)c1	CS(=O)(=O)c1cccc([O])c1 + [CH2]Cl	68.1
methoxycarbonyl	COC(=O)COc1cccc(S(C)(=O)=O)c1	[CH2]C(=O)OC + CS(=O)(=O)c1cccc([O])c1	63.1
vinyl	C=CCOc1cccc(S(C)(=O)=O)c1	[CH2]C=C + CS(=O)(=O)c1cccc([O])c1	54.6
fluoro	CS(=O)(=O)c1cccc(OCF)c1	CS(=O)(=O)c1cccc([O])c1 + [CH2]F	76.0
trifluoromethyl	CS(=O)(=O)c1cccc(OCC(F)(F)F)c1	CS(=O)(=O)c1cccc([O])c1 + [CH2]C(F)(F)F	67.7
cyclopropyl	CS(=O)(=O)c1cccc(OCC2CC2)c1	CS(=O)(=O)c1cccc([O])c1 + [CH2]C1CC1	67.7

Deprotonation enthalpy:

substituent	molecule	product	deprotonation enthalpy (kcal/mol)
bromo	CC(N)C(=O)OCBr	CC([NH-])C(=O)OCBr	378.9
methylthio	CSCOC(=O)C(C)N	CSCOC(=O)C(C)[NH-]	380.3
isopropyl	CC(C)COC(=O)C(C)N	CC(C)COC(=O)C(C)[NH-]	385.6
aminomethyl	CC(N)C(=O)OCCN	CC([NH-])C(=O)OCCN	381.8
carboxy	CC(N)C(=O)OCC(=O)O	CC([NH-])C(=O)OCC(=O)O	383.8
tert-butyl	CC(N)C(=O)OCC(C)(C)C	CC([NH-])C(=O)OCC(C)(C)C	383.8
cyclopropyl	CC(N)C(=O)OCC1CC1	CC([NH-])C(=O)OCC1CC1	384.6
methoxy	COCOC(=O)C(C)N	COCOC(=O)C(C)[NH-]	382.1
acetamido	CC(=O)NCOC(=O)C(C)N	CC(=O)NCOC(=O)C(C)[NH-]	381.7
methyl	CCOC(=O)C(C)N	CCOC(=O)C(C)[NH-]	387.6
phenyl	CC(N)C(=O)OCc1ccccc1	CC([NH-])C(=O)OCc1ccccc1	382.4
nitro	CC(N)C(=O)OC[N+](=O)[O-]	CC([NH-])C(=O)OC[N+](=O)[O-]	376.4
H	COC(=O)C(C)N	COC(=O)C(C)[NH-]	387.1
cyano	CC(N)C(=O)OCC#N	CC([NH-])C(=O)OCC#N	377.1
chloro	CC(N)C(=O)OCCl	CC([NH-])C(=O)OCCl	379.9
formyl	CC(N)C(=O)OCC=O	CC([NH-])C(=O)OCC=O	379.4
acetoxy	CC(=O)OCOC(=O)C(C)N	CC(=O)OCOC(=O)C(C)[NH-]	382.7
trifluoromethyl	CC(N)C(=O)OCC(F)(F)F	CC([NH-])C(=O)OCC(F)(F)F	380.0
hydroxymethyl	CC(N)C(=O)OCCO	CC([NH-])C(=O)OCCO	380.0
mercapto	CC(N)C(=O)OCS	CC([NH-])C(=O)OCS	382.3